# Electron affinities of radicals (computed, isolated molecules, 298.15 K, ±0.5 kcal/mol)

radical: anion; electron affinity (kcal/mol)
- CC[C](N)C(=O)NCOC: CC[C-](N)C(=O)NCOC; 27.8
- CCC([NH])C(=O)NCOC: CCC([NH-])C(=O)NCOC; 39.7
- CCC(N)C(=O)[N]COC: CCC(N)C(=O)[N-]COC; 70.0